Computed heats of reaction (gas phase, 298.15 K, ±0.6 kcal/mol)

reaction,ΔH (kcal/mol)
NCC1CCCC(N)C1 + ClCl -> NCC1CCCC(N)(Cl)C1 + Cl,-38.0
NCC1CCCC(N)C1 + C -> CC1CCCC(N)C1 + CN,4.2
NCC1CCCC(N)C1 + ClCl -> NCC1CCCC(N)C1Cl + Cl,-33.1
NCC1CCCC(O)C1 + ClCl -> NCC1CCC(Cl)C(O)C1 + Cl,-33.6
NCC1CCCC(O)C1 -> NCC1C=CCCC1 + O,11.0
NCC1CCCC(O)C1 + ClCl -> NCC1CCCC(O)C1Cl + Cl,-33.4
NCC1CCCC(O)C1 -> NCC1CC=CCC1 + O,10.7
NCC1CCCC(S)C1 + ClCl -> NCC1(Cl)CCCC(S)C1 + Cl,-34.4
NCC1CCCC(S)C1 + C -> CC1CCCC(S)C1 + CN,4.2
NCC1CCCC(S)C1 + ClCl -> NCC1CC(S)CCC1Cl + Cl,-31.0